## Conformers, calculated (gas phase, atoms numbered as in the SMILES, hydrogens last, ±0.1 kcal/mol)

### C=CC[C@H](C)OC(=O)CC(=O)O

| conformer | shape | energy above the lowest (kcal/mol) |
| --- | --- | --- |
| 1 | C1-C2-C3-C4 -118°; C2-C3-C4-C5 -175°; C3-C4-O6-C7 -151°; C4-O6-C7-O8 0°; O6-C7-C9-C10 -179°; hydrogen bond O12-H···O8 1.74 Å | 0.00 |
| 2 | C1-C2-C3-C4 120°; C2-C3-C4-C5 -68°; C3-C4-O6-C7 -156°; C4-O6-C7-O8 2°; O6-C7-C9-C10 -177°; hydrogen bond O12-H···O8 1.74 Å | 0.18 |
| 3 | C1-C2-C3-C4 -120°; C2-C3-C4-C5 57°; C3-C4-O6-C7 -156°; C4-O6-C7-O8 0°; O6-C7-C9-C10 -179°; hydrogen bond O12-H···O8 1.74 Å | 0.38 |
| 4 | C1-C2-C3-C4 -120°; C2-C3-C4-C5 56°; C3-C4-O6-C7 -82°; C4-O6-C7-O8 0°; O6-C7-C9-C10 -179°; hydrogen bond O12-H···O8 1.74 Å | 0.45 |
| 5 | C1-C2-C3-C4 116°; C2-C3-C4-C5 62°; C3-C4-O6-C7 -76°; C4-O6-C7-O8 -3°; O6-C7-C9-C10 -178°; hydrogen bond O12-H···O8 1.74 Å | 0.46 |

### C=CC[C@H](C)OC(=O)CC(F)F

| conformer | shape | energy above the lowest (kcal/mol) |
| --- | --- | --- |
| 1 | C1-C2-C3-C4 -117°; C2-C3-C4-C5 178°; C3-C4-O6-C7 -98°; C4-O6-C7-O8 -5°; O6-C7-C9-C10 154° | 0.00 |
| 2 | C1-C2-C3-C4 119°; C2-C3-C4-C5 -177°; C3-C4-O6-C7 -156°; C4-O6-C7-O8 1°; O6-C7-C9-C10 -148° | 0.43 |
| 3 | C1-C2-C3-C4 120°; C2-C3-C4-C5 -67°; C3-C4-O6-C7 -156°; C4-O6-C7-O8 2°; O6-C7-C9-C10 -150° | 0.47 |
| 4 | C1-C2-C3-C4 -119°; C2-C3-C4-C5 58°; C3-C4-O6-C7 -82°; C4-O6-C7-O8 1°; O6-C7-C9-C10 -148° | 0.58 |
| 5 | C1-C2-C3-C4 -118°; C2-C3-C4-C5 60°; C3-C4-O6-C7 -79°; C4-O6-C7-O8 -2°; O6-C7-C9-C10 -122° | 0.63 |

### C=CC[C@H](C)OC(=O)CCC

| conformer | shape | energy above the lowest (kcal/mol) |
| --- | --- | --- |
| 1 | C1-C2-C3-C4 119°; C2-C3-C4-C5 -178°; C3-C4-O6-C7 -154°; C4-O6-C7-O8 0°; O6-C7-C9-C10 168° | 0.00 |
| 2 | C1-C2-C3-C4 -115°; C2-C3-C4-C5 -175°; C3-C4-O6-C7 -151°; C4-O6-C7-O8 -2°; O6-C7-C9-C10 -56° | 0.01 |
| 3 | C1-C2-C3-C4 -118°; C2-C3-C4-C5 -175°; C3-C4-O6-C7 -151°; C4-O6-C7-O8 -1°; O6-C7-C9-C10 164° | 0.08 |
| 4 | C1-C2-C3-C4 -120°; C2-C3-C4-C5 60°; C3-C4-O6-C7 -156°; C4-O6-C7-O8 2°; O6-C7-C9-C10 -164° | 0.24 |
| 5 | C1-C2-C3-C4 115°; C2-C3-C4-C5 62°; C3-C4-O6-C7 -77°; C4-O6-C7-O8 -1°; O6-C7-C9-C10 -155° | 0.36 |

### C=CC[C@H](C)OC(=O)CCC(=O)O

| conformer | shape | energy above the lowest (kcal/mol) |
| --- | --- | --- |
| 1 | C1-C2-C3-C4 119°; C2-C3-C4-C5 -177°; C3-C4-O6-C7 -156°; C4-O6-C7-O8 2°; O6-C7-C9-C10 168° | 0.00 |
| 2 | C1-C2-C3-C4 -122°; C2-C3-C4-C5 58°; C3-C4-O6-C7 -156°; C4-O6-C7-O8 1°; O6-C7-C9-C10 166° | 0.33 |
| 3 | C1-C2-C3-C4 119°; C2-C3-C4-C5 -177°; C3-C4-O6-C7 -157°; C4-O6-C7-O8 1°; O6-C7-C9-C10 -178° | 1.00 |
| 4 | C1-C2-C3-C4 -117°; C2-C3-C4-C5 -175°; C3-C4-O6-C7 -153°; C4-O6-C7-O8 0°; O6-C7-C9-C10 -178° | 1.07 |
| 5 | C1-C2-C3-C4 119°; C2-C3-C4-C5 -69°; C3-C4-O6-C7 -84°; C4-O6-C7-O8 3°; O6-C7-C9-C10 23° | 1.17 |

### C=CC[C@H](C)OC(=O)CCCl

| conformer | shape | energy above the lowest (kcal/mol) |
| --- | --- | --- |
| 1 | C1-C2-C3-C4 -117°; C2-C3-C4-C5 178°; C3-C4-O6-C7 -99°; C4-O6-C7-O8 -5°; O6-C7-C9-C10 149° | 0.00 |
| 2 | C1-C2-C3-C4 -119°; C2-C3-C4-C5 -176°; C3-C4-O6-C7 -152°; C4-O6-C7-O8 -1°; O6-C7-C9-C10 -180° | 0.20 |
| 3 | C1-C2-C3-C4 123°; C2-C3-C4-C5 -176°; C3-C4-O6-C7 -155°; C4-O6-C7-O8 -2°; O6-C7-C9-C10 -41° | 0.35 |
| 4 | C1-C2-C3-C4 121°; C2-C3-C4-C5 -68°; C3-C4-O6-C7 -154°; C4-O6-C7-O8 0°; O6-C7-C9-C10 -141° | 0.39 |
| 5 | C1-C2-C3-C4 -120°; C2-C3-C4-C5 -177°; C3-C4-O6-C7 -153°; C4-O6-C7-O8 -1°; O6-C7-C9-C10 -142° | 0.45 |